**Computed proton affinities (isolated molecules, 298.15 K, machine-learned potential, ±0.5 kcal/mol)**

CCCNC(=O)CC:

ion formed       atom  proton affinity (kcal/mol)
CCCNC(=[OH+])CC  O     217.0

CP(C)C=CO:

ion formed     atom  proton affinity (kcal/mol)
C[PH+](C)C=CO  P     229.6

CN(C)c1c(CN)cccc1C(N)=O:

ion formed                   atom  proton affinity (kcal/mol)
C[NH+](C)c1c(CN)cccc1C(N)=O  N     242.4

COc1ccc(S(C)(=O)=O)s1:

ion formed                 atom  proton affinity (kcal/mol)
COc1ccc(S(C)(=O)=[OH+])s1  O     200.9
C[OH+]c1ccc(S(C)(=O)=O)s1  O     173.3

C#Cc1cccc(CC=O)c1:

ion formed             atom  proton affinity (kcal/mol)
C#Cc1cccc(CC=[OH+])c1  O     193.9

O=CN(CCO)Cc1cccs1:

ion formed             atom  proton affinity (kcal/mol)
OCCN(C=[OH+])Cc1cccs1  O     221.4

CS(=O)(=O)C1CC(Cc2ccccc2)CO1:

ion formed                        atom  proton affinity (kcal/mol)
CS(=O)(=[OH+])C1CC(Cc2ccccc2)CO1  O     199.4
CS(=O)(=O)C1CC(Cc2ccccc2)C[OH+]1  O     197.0

C=CCC(O)C=C:

ion formed        atom  proton affinity (kcal/mol)
C=CCC([OH2+])C=C  O     195.7

c1cnc2nocc2c1:

ion formed         atom  proton affinity (kcal/mol)
c1c[nH+]c2nocc2c1  N     216.4
c1cnc2[nH+]occ2c1  N     210.3

c1ncn(CCc2cnc3nc4c(nc3n2)CCC4)n1:

ion formed                            atom  proton affinity (kcal/mol)
c1ncn(CCc2cnc3nc4c(nc3[nH+]2)CCC4)n1  N     228.6
c1nn(CCc2cnc3nc4c(nc3n2)CCC4)c[nH+]1  N     227.9
c1ncn(CCc2cnc3nc4c(nc3n2)CCC4)[nH+]1  N     226.4
c1ncn(CCc2c[nH+]c3nc4c(nc3n2)CCC4)n1  N     221.6
c1ncn(CCc2cnc3[nH+]c4c(nc3n2)CCC4)n1  N     221.0
c1ncn(CCc2cnc3nc4c([nH+]c3n2)CCC4)n1  N     220.6

CS(=O)c1ccc(-c2ccc(C(F)(F)F)cc2)o1:

ion formed                              atom  proton affinity (kcal/mol)
CS(=[OH+])c1ccc(-c2ccc(C(F)(F)F)cc2)o1  O     215.4

C=CCOC(=O)CO:

ion formed        atom  proton affinity (kcal/mol)
C=CC[OH+]C(=O)CO  O     183.8